Conformers, computed (isolated molecules, atoms numbered as in the SMILES, hydrogens last, ±0.1 kcal/mol)

**CC(C)(C)c1cccc(CCO)c1**

| conformer | shape | energy above the lowest (kcal/mol) |
| --- | --- | --- |
| 1 | C1-C2-C5-C6 121°; C8-C9-C10-C11 83°; C9-C10-C11-O12 62°; C10-C11-O12-H30 -57° | 0.00 |
| 2 | C1-C2-C5-C6 121°; C8-C9-C10-C11 89°; C9-C10-C11-O12 -180°; C10-C11-O12-H30 178° | 1.42 |
| 3 | C1-C2-C5-C6 1°; C8-C9-C10-C11 88°; C9-C10-C11-O12 -178°; C10-C11-O12-H30 -64° | 1.53 |
| 4 | C1-C2-C5-C6 1°; C8-C9-C10-C11 104°; C9-C10-C11-O12 70°; C10-C11-O12-H30 -172° | 1.76 |

**CC(C)(C)c1cccc(CCc2ccccc2)c1**

| conformer | shape | energy above the lowest (kcal/mol) |
| --- | --- | --- |
| 1 | C1-C2-C5-C6 2°; C8-C9-C10-C11 84°; C9-C10-C11-C12 62°; C10-C11-C12-C13 79° | 0.00 |
| 2 | C1-C2-C5-C6 59°; C8-C9-C10-C11 100°; C9-C10-C11-C12 -62°; C10-C11-C12-C13 94° | 1.06 |
| 3 | C1-C2-C5-C6 -178°; C8-C9-C10-C11 95°; C9-C10-C11-C12 -65°; C10-C11-C12-C13 91° | 1.09 |

**CC(C)CCc1cccc(-c2ccccc2)c1**

| conformer | shape | energy above the lowest (kcal/mol) |
| --- | --- | --- |
| 1 | C1-C2-C4-C5 -62°; C2-C4-C5-C6 -61°; C4-C5-C6-C7 -75°; C9-C10-C11-C12 -38° | 0.00 |
| 2 | C1-C2-C4-C5 -174°; C2-C4-C5-C6 60°; C4-C5-C6-C7 72°; C9-C10-C11-C12 142° | 0.07 |
| 3 | C1-C2-C4-C5 -62°; C2-C4-C5-C6 -176°; C4-C5-C6-C7 88°; C9-C10-C11-C12 141° | 0.38 |
| 4 | C1-C2-C4-C5 -174°; C2-C4-C5-C6 176°; C4-C5-C6-C7 92°; C9-C10-C11-C12 39° | 0.40 |
| 5 | C1-C2-C4-C5 -63°; C2-C4-C5-C6 -175°; C4-C5-C6-C7 94°; C9-C10-C11-C12 39° | 0.41 |

**CC(C)CCc1cccc(CN)c1**

| conformer | shape | energy above the lowest (kcal/mol) |
| --- | --- | --- |
| 1 | C1-C2-C4-C5 -63°; C2-C4-C5-C6 -60°; C4-C5-C6-C7 108°; C9-C10-C11-N12 90°; C10-C11-N12-H30 -57° | 0.00 |
| 2 | C1-C2-C4-C5 64°; C2-C4-C5-C6 59°; C4-C5-C6-C7 69°; C9-C10-C11-N12 128°; C10-C11-N12-H30 -64° | 0.08 |
| 3 | C1-C2-C4-C5 -174°; C2-C4-C5-C6 59°; C4-C5-C6-C7 70°; C9-C10-C11-N12 -39°; C10-C11-N12-H30 178° | 0.13 |
| 4 | C1-C2-C4-C5 63°; C2-C4-C5-C6 60°; C4-C5-C6-C7 72°; C9-C10-C11-N12 39°; C10-C11-N12-H30 -178° | 0.13 |
| 5 | C1-C2-C4-C5 63°; C2-C4-C5-C6 59°; C4-C5-C6-C7 -110°; C9-C10-C11-N12 -43°; C10-C11-N12-H30 -64° | 0.13 |

**CC(C)CCc1cccc(N(C)C)c1**

| conformer | shape | energy above the lowest (kcal/mol) |
| --- | --- | --- |
| 1 | C1-C2-C4-C5 -174°; C2-C4-C5-C6 61°; C4-C5-C6-C7 72°; C9-C10-N11-C12 20° | 0.00 |
| 2 | C1-C2-C4-C5 176°; C2-C4-C5-C6 -57°; C4-C5-C6-C7 -65°; C9-C10-N11-C12 -161° | 0.03 |
| 3 | C1-C2-C4-C5 -62°; C2-C4-C5-C6 -58°; C4-C5-C6-C7 110°; C9-C10-N11-C12 20° | 0.06 |
| 4 | C1-C2-C4-C5 175°; C2-C4-C5-C6 -58°; C4-C5-C6-C7 -69°; C9-C10-N11-C12 135° | 0.31 |
| 5 | C1-C2-C4-C5 -175°; C2-C4-C5-C6 176°; C4-C5-C6-C7 88°; C9-C10-N11-C12 18° | 0.37 |

**CC(C)CCc1cccc(N)c1**

| conformer | shape | energy above the lowest (kcal/mol) |
| --- | --- | --- |
| 1 | C1-C2-C4-C5 64°; C2-C4-C5-C6 60°; C4-C5-C6-C7 71°; C9-C10-N11-H27 156° | 0.00 |
| 2 | C1-C2-C4-C5 -64°; C2-C4-C5-C6 -60°; C4-C5-C6-C7 -70°; C9-C10-N11-H27 27° | 0.03 |
| 3 | C1-C2-C4-C5 175°; C2-C4-C5-C6 -175°; C4-C5-C6-C7 91°; C9-C10-N11-H27 27° | 0.30 |
| 4 | C1-C2-C4-C5 174°; C2-C4-C5-C6 -176°; C4-C5-C6-C7 -89°; C9-C10-N11-H27 -28° | 0.30 |
| 5 | C1-C2-C4-C5 -61°; C2-C4-C5-C6 -177°; C4-C5-C6-C7 92°; C9-C10-N11-H27 27° | 1.05 |